**Geometry and vibrations, calculated (isolated molecules, Å, at the energy minimum)**

**CC(=O)Oc1cocc1N, C6H7NO3**

Vibrational wavenumbers, cm⁻¹: 50, 66, 96, 152, 186, 248, 271, 353, 378, 463, 589, 593, 601, 648, 668, 702, 758, 788, 794, 898, 933, 1035, 1065, 1071, 1113, 1203, 1238, 1264, 1272, 1335, 1411, 1478, 1482, 1488, 1603, 1651, 1690, 1819, 3068, 3143, 3185, 3292, 3340, 3551, 3649
Zero-point energy: 81.0 kcal/mol
Entropy at 298.15 K (vibrations below 60 cm^-1 counted as 60): 408.5 J/(mol K)
Rotational constants (GHz): 2.642, 0.962, 0.709

17
C6H7NO3
C -1.0616 2.3172 -1.7109
C -0.8113 0.8581 -1.4876
O -1.0740 -0.0322 -2.2461
O -0.2307 0.6632 -0.2760
C 0.0794 -0.6152 0.1253
C -0.0565 -1.8327 -0.4630
O 0.4311 -2.7812 0.3751
C 0.8813 -2.1507 1.5013
C 0.6887 -0.8115 1.4036
N 0.9187 0.2088 2.3309
H -0.1226 2.8637 -1.6557
H -1.5184 2.4556 -2.6837
H -1.7159 2.7002 -0.9308
H -0.4505 -2.1611 -1.4014
H 1.2895 -2.7788 2.2696
H 1.6701 0.0007 2.9687
H 1.0826 1.0959 1.8807

**CC(=O)O[C@H]1[C@H]2[C@H](c3ccc(Cl)cc3)[C@@H]12, C12H11ClO2**

Vibrational wavenumbers, cm⁻¹: 28, 46, 53, 58, 70, 112, 170, 195, 208, 269, 358, 366, 379, 417, 457, 477, 531, 565, 606, 638, 660, 678, 725, 750, 805, 814, 841, 861, 896, 936, 964, 967, 977, 982, 1004, 1034, 1041, 1071, 1103, 1117, 1122, 1128, 1156, 1179, 1198, 1224, 1262, 1276, 1296, 1322, 1335, 1398, 1406, 1445, 1459, 1482, 1489, 1535, 1623, 1651, 1803, 3065, 3131, 3143, 3181, 3181, 3182, 3197, 3212, 3213, 3243, 3253
Zero-point energy: 125.8 kcal/mol
Entropy at 298.15 K (vibrations below 60 cm^-1 counted as 60): 500.7 J/(mol K)
Rotational constants (GHz): 2.165, 0.177, 0.170

26
C12H11ClO2
C -1.8950 4.3499 -0.1916
C -2.2715 2.9553 -0.5919
O -2.8679 2.6533 -1.5920
O -1.8364 2.0553 0.3164
C -2.0901 0.6965 -0.0362
C -1.0829 -0.0811 -0.7785
C 0.0389 -0.0277 0.2157
C 1.0454 -1.1227 0.2124
C 0.7068 -2.4333 -0.1285
C 1.6585 -3.4441 -0.1165
C 2.9651 -3.1411 0.2437
Cl 4.1550 -4.3983 0.2710
C 3.3291 -1.8469 0.5843
C 2.3646 -0.8464 0.5649
C -1.3498 -0.3434 0.6881
H -2.5010 5.0587 -0.7449
H -2.0146 4.4895 0.8789
H -0.8458 4.5095 -0.4369
H -3.1300 0.5254 -0.2728
H -1.1974 -0.7249 -1.6328
H 0.4435 0.9463 0.4674
H -0.3107 -2.6733 -0.4074
H 1.3952 -4.4572 -0.3816
H 4.3501 -1.6296 0.8603
H 2.6430 0.1647 0.8308
H -1.7021 -1.2343 1.1776

**CC(C)C[C@H]([SiH3])CN, C6H17NSi**

Vibrational wavenumbers, cm⁻¹: 54, 97, 102, 133, 197, 218, 230, 240, 259, 279, 313, 374, 420, 437, 518, 600, 659, 726, 830, 855, 898, 917, 931, 941, 958, 970, 978, 980, 1000, 1055, 1099, 1113, 1146, 1202, 1211, 1221, 1268, 1311, 1342, 1353, 1378, 1396, 1406, 1417, 1421, 1485, 1495, 1501, 1510, 1514, 1518, 1660, 2218, 2248, 2254, 2970, 2983, 3010, 3024, 3027, 3028, 3044, 3074, 3096, 3101, 3109, 3116, 3512, 3596
Zero-point energy: 139.5 kcal/mol
Entropy at 298.15 K (vibrations below 60 cm^-1 counted as 60): 432.0 J/(mol K)
Rotational constants (GHz): 2.331, 0.949, 0.830

25
C6H17NSi
C 2.3607 0.5868 0.1487
C 1.0392 0.7297 0.8936
C 1.2774 0.7409 2.3985
C 0.0549 -0.3821 0.5299
C -0.3485 -0.4502 -0.9476
Si -1.1348 1.1553 -1.5540
C -1.3110 -1.6082 -1.2053
N -2.6290 -1.3014 -0.6465
H 2.8108 -0.3856 0.3615
H 2.2350 0.6731 -0.9295
H 3.0649 1.3570 0.4629
H 0.5917 1.6905 0.6165
H 0.3429 0.8666 2.9457
H 1.9493 1.5500 2.6846
H 1.7305 -0.1997 2.7184
H 0.4952 -1.3433 0.8247
H -0.8432 -0.2496 1.1416
H 0.5493 -0.6301 -1.5468
H -1.9673 1.7869 -0.5118
H -1.9420 0.9011 -2.7640
H -0.0718 2.1229 -1.9155
H -0.8808 -2.5395 -0.8145
H -1.4388 -1.7372 -2.2805
H -2.6150 -1.3707 0.3622
H -3.3195 -1.9632 -0.9728

**CC(=O)CC[C@](C)(N)O, C6H13NO2**

Vibrational wavenumbers, cm⁻¹: 33, 66, 105, 140, 221, 240, 254, 307, 337, 358, 416, 449, 471, 479, 526, 554, 613, 744, 774, 852, 864, 915, 952, 968, 1011, 1040, 1062, 1076, 1167, 1186, 1210, 1246, 1267, 1293, 1374, 1394, 1406, 1414, 1450, 1464, 1474, 1484, 1487, 1499, 1505, 1665, 1766, 3032, 3046, 3048, 3053, 3078, 3106, 3118, 3129, 3147, 3165, 3495, 3583, 3772
Zero-point energy: 120.6 kcal/mol
Entropy at 298.15 K (vibrations below 60 cm^-1 counted as 60): 420.2 J/(mol K)
Rotational constants (GHz): 3.082, 0.960, 0.907

22
C6H13NO2
C -0.3486 3.1722 -0.3152
C 0.3784 1.8579 -0.3965
O 1.0534 1.5668 -1.3632
C 0.2210 0.9339 0.7916
C 0.8569 -0.4340 0.6130
C 0.0023 -1.4304 -0.1754
C -1.1809 -1.9378 0.6261
N 0.8500 -2.5571 -0.4992
O -0.5701 -0.8055 -1.3253
H -1.4176 2.9836 -0.4232
H -0.0176 3.8313 -1.1113
H -0.1981 3.6416 0.6561
H -0.8439 0.8640 1.0241
H 0.6730 1.4555 1.6406
H 1.0765 -0.8778 1.5829
H 1.8103 -0.3084 0.0951
H -1.7542 -2.6371 0.0185
H -1.8418 -1.1189 0.9015
H -0.8367 -2.4472 1.5227
H 1.6396 -2.2513 -1.0543
H 0.3297 -3.2201 -1.0597
H 0.1183 -0.2812 -1.7489

**NC(=O)c1nnc(Sc2ccc(S(N)(=O)=O)c3ccccc23)o1, C13H10N4O4S2**

Vibrational wavenumbers, cm⁻¹: 18, 19, 27, 57, 62, 76, 112, 131, 151, 155, 162, 179, 211, 243, 248, 269, 293, 310, 329, 365, 396, 405, 428, 447, 468, 499, 509, 523, 530, 542, 562, 566, 597, 617, 644, 650, 663, 684, 687, 709, 776, 791, 793, 803, 865, 879, 885, 935, 975, 979, 983, 1003, 1007, 1011, 1051, 1056, 1090, 1106, 1118, 1169, 1184, 1193, 1194, 1223, 1225, 1292, 1295, 1339, 1396, 1401, 1407, 1438, 1452, 1486, 1506, 1547, 1576, 1592, 1612, 1624, 1626, 1663, 1788, 3190, 3200, 3205, 3211, 3224, 3241, 3530, 3598, 3645, 3742
Zero-point energy: 143.9 kcal/mol
Entropy at 298.15 K (vibrations below 60 cm^-1 counted as 60): 617.5 J/(mol K)
Rotational constants (GHz): 0.372, 0.139, 0.131

33
C13H10N4O4S2
N -1.7815 -0.5653 4.9997
C -1.4679 -0.9424 3.7433
O -0.6331 -1.7639 3.4338
C -2.2798 -0.2249 2.7179
N -3.1741 0.6822 2.9218
N -3.6192 1.0799 1.6608
C -2.9568 0.3515 0.8184
S -3.1354 0.3516 -0.9097
C -1.4670 -0.0628 -1.3556
C -1.2619 -1.2629 -1.9832
C 0.0394 -1.6466 -2.3637
C 1.1043 -0.8276 -2.0962
S 2.6991 -1.4428 -2.5630
N 3.4463 -1.6038 -1.1099
O 2.4924 -2.7297 -3.1438
O 3.4192 -0.4280 -3.2624
C 0.9326 0.4440 -1.4666
C 2.0038 1.3306 -1.1955
C 1.7774 2.5385 -0.5871
C 0.4727 2.9272 -0.2303
C -0.5868 2.0951 -0.4833
C -0.3863 0.8356 -1.0980
O -2.0880 -0.5023 1.4122
H -2.4785 0.1401 5.1572
H -1.2847 -0.9802 5.7651
H -2.0940 -1.9283 -2.1602
H 0.2101 -2.5980 -2.8438
H 3.3703 -2.5412 -0.7413
H 4.4015 -1.2791 -1.1629
H 3.0038 1.0606 -1.4922
H 2.6077 3.2018 -0.3914
H 0.3039 3.8873 0.2357
H -1.5897 2.4038 -0.2257

**CCOC(=O)[C@H](O)C(=O)O, C5H8O5**

Vibrational wavenumbers, cm⁻¹: 34, 58, 88, 98, 151, 205, 266, 318, 350, 359, 429, 498, 546, 619, 645, 708, 770, 816, 828, 894, 935, 978, 1058, 1140, 1150, 1188, 1213, 1247, 1307, 1311, 1333, 1402, 1409, 1431, 1453, 1495, 1508, 1526, 1776, 1857, 3057, 3076, 3092, 3123, 3139, 3151, 3648, 3681
Zero-point energy: 87.7 kcal/mol
Entropy at 298.15 K (vibrations below 60 cm^-1 counted as 60): 424.8 J/(mol K)
Rotational constants (GHz): 2.255, 0.853, 0.672

18
C5H8O5
C 0.0370 2.3332 -1.9276
C -0.4595 0.9335 -1.6849
O 0.2731 0.4199 -0.5461
C -0.0758 -0.7825 -0.1458
O -0.8889 -1.5030 -0.6774
C 0.6665 -1.2384 1.1003
O 0.4156 -2.6061 1.2987
C 0.2154 -0.4188 2.3240
O 0.3978 0.7590 2.4198
O -0.3849 -1.1532 3.2606
H 1.1009 2.3313 -2.1530
H -0.4958 2.7660 -2.7722
H -0.1319 2.9549 -1.0516
H -1.5204 0.9056 -1.4454
H -0.2809 0.2734 -2.5313
H 1.7322 -1.0524 0.9688
H -0.2334 -2.8514 0.6213
H -0.3670 -2.0709 2.9419